A distorted molecule: calculated positions (Å) and forces (kcal/mol/Å, ±0.2); atoms in the order of the SMILES, hydrogens last

C=C[C@H](CF)OC/C=C\Oc1ccccc1:

Energy above the relaxed shape: 168.7 kcal/mol

atom x y z Fx Fy Fz
C1 1.272 -1.226 2.205 -48.7 -55.7 -181.6
C2 1.915 -0.149 2.359 -41.3 -26.2 154.0
C3 2.262 0.694 1.437 160.9 137.3 -210.5
C4 3.913 0.839 1.414 -52.0 116.3 26.3
F5 4.343 1.374 2.719 -10.8 -36.5 -44.5
O6 1.879 2.033 1.310 -22.1 50.5 68.5
C7 0.483 2.251 1.015 7.1 -153.2 66.3
C8 0.481 2.009 -0.385 -20.6 125.3 -81.0
C9 -0.212 1.167 -1.125 26.2 -21.4 -15.6
O10 -0.580 -0.081 -0.752 126.8 76.6 98.0
C11 -1.600 -0.590 -1.215 -146.3 -62.5 -40.5
C12 -2.676 0.053 -1.846 53.8 -61.2 19.9
C13 -3.628 -0.803 -2.380 -55.8 298.0 -81.2
C14 -3.694 -1.995 -2.172 -38.7 -366.9 -0.5
C15 -2.680 -2.822 -1.499 8.8 196.1 10.0
C16 -1.678 -1.940 -0.911 -37.2 -115.2 -36.9
H17 0.823 -1.758 2.881 -40.3 -69.0 95.9
H18 0.883 -1.601 1.075 32.8 27.7 67.4
H19 2.039 0.182 3.357 9.9 6.9 25.9
H20 2.121 0.440 0.382 -4.4 -39.3 0.8
H21 4.265 1.671 0.693 -20.5 -35.3 22.7
H22 4.278 -0.077 1.152 36.3 -56.3 2.1
H23 -0.206 1.405 1.653 40.2 40.6 -41.7
H24 0.110 3.094 1.441 -9.8 68.2 11.3
H25 0.882 3.084 -0.996 -24.5 -82.2 33.8
H26 -0.179 1.117 -2.171 1.0 24.1 -37.1
H27 -2.614 1.065 -1.954 -6.9 57.1 -13.2
H28 -4.432 -0.238 -3.055 36.1 -33.5 35.8
H29 -4.504 -2.699 -2.736 37.8 46.2 31.9
H30 -2.750 -3.817 -1.386 -2.3 -72.8 10.2
H31 -0.883 -2.486 -0.409 4.5 16.4 3.5